Computed conformers of C/N=C(\C[S@](C)=O)c1ccc(C(F)(F)F)cc1 (gas phase, atoms numbered as in the SMILES, hydrogens last, from a machine-learned potential, ±0.4 kJ/mol)

conformer,shape,relative energy (kJ/mol)
1,N2-C3-C4-S5 83°; C3-C4-S5-C6 -173°; N2-C3-C8-C9 -155°; C10-C11-C12-F13 86°,0.0
2,N2-C3-C4-S5 -73°; C3-C4-S5-C6 -64°; N2-C3-C8-C9 -158°; C10-C11-C12-F13 -23°,0.8
3,N2-C3-C4-S5 87°; C3-C4-S5-C6 61°; N2-C3-C8-C9 -28°; C10-C11-C12-F13 -115°,1.6
4,N2-C3-C4-S5 -96°; C3-C4-S5-C6 175°; N2-C3-C8-C9 172°; C10-C11-C12-F13 -84°,1.7
5,N2-C3-C4-S5 114°; C3-C4-S5-C6 -65°; N2-C3-C8-C9 -12°; C10-C11-C12-F13 -46°,2.1